# Computed isomers of C12H22N2O2S2 (isolated molecules, 298.15 K, from a machine-learned potential, ±3 kJ/mol)

isomer	enthalpy above the lowest of these (kJ/mol)
O=S(=O)(N[C@H]1CC[C@@H]2NSC[C@H]2C1)C1CCCC1	0
O=S(=O)([C@H]1CCSC1)[C@@H]1NCC[C@H]2CCCN[C@H]21	18